# Conformers (calculated, gas phase, atoms numbered as in the SMILES, hydrogens last, ±0.4 kJ/mol)

## CC(=O)Oc1cccc(C[C@H]2CO2)c1

{"conformer": "1", "shape": "C1-C2-O4-C5 -180°; C2-O4-C5-C6 -68°; C8-C9-C10-C11 -111°; C9-C10-C11-C12 -147°", "delta_e_kj_per_mol": 0.00}
{"conformer": "2", "shape": "C1-C2-O4-C5 178°; C2-O4-C5-C6 123°; C8-C9-C10-C11 -95°; C9-C10-C11-C12 94°", "delta_e_kj_per_mol": 0.12}
{"conformer": "3", "shape": "C1-C2-O4-C5 179°; C2-O4-C5-C6 -77°; C8-C9-C10-C11 89°; C9-C10-C11-C12 92°", "delta_e_kj_per_mol": 1.05}
{"conformer": "4", "shape": "C1-C2-O4-C5 180°; C2-O4-C5-C6 -119°; C8-C9-C10-C11 -91°; C9-C10-C11-C12 93°", "delta_e_kj_per_mol": 1.15}
{"conformer": "5", "shape": "C1-C2-O4-C5 179°; C2-O4-C5-C6 61°; C8-C9-C10-C11 86°; C9-C10-C11-C12 93°", "delta_e_kj_per_mol": 1.21}

## Nc1cnncc1CO

{"conformer": "1", "shape": "H10-N1-C2-C3 16°; C6-C7-C8-O9 -127°; C7-C8-O9-H16 63°; hydrogen bond N1-H···O9 2.18 Å", "delta_e_kj_per_mol": 0.00}
{"conformer": "2", "shape": "H10-N1-C2-C3 17°; C6-C7-C8-O9 -128°; C7-C8-O9-H16 180°; hydrogen bond N1-H···O9 2.14 Å", "delta_e_kj_per_mol": 4.21}
{"conformer": "3", "shape": "H10-N1-C2-C3 153°; C6-C7-C8-O9 8°; C7-C8-O9-H16 68°", "delta_e_kj_per_mol": 15.33}
{"conformer": "4", "shape": "H10-N1-C2-C3 20°; C6-C7-C8-O9 -1°; C7-C8-O9-H16 177°", "delta_e_kj_per_mol": 16.58}

## CS(=O)(=O)CC(=O)C(=O)Cc1ccc(F)cc1

{"conformer": "1", "shape": "C1-S2-C5-C6 -57°; S2-C5-C6-O7 102°; C5-C6-C8-O9 -33°; C6-C8-C10-C11 -57°; C8-C10-C11-C12 -71°", "delta_e_kj_per_mol": 0.00}
{"conformer": "2", "shape": "C1-S2-C5-C6 75°; S2-C5-C6-O7 -92°; C5-C6-C8-O9 32°; C6-C8-C10-C11 -177°; C8-C10-C11-C12 99°", "delta_e_kj_per_mol": 5.73}
{"conformer": "3", "shape": "C1-S2-C5-C6 76°; S2-C5-C6-O7 -94°; C5-C6-C8-O9 35°; C6-C8-C10-C11 168°; C8-C10-C11-C12 -76°", "delta_e_kj_per_mol": 6.06}
{"conformer": "4", "shape": "C1-S2-C5-C6 107°; S2-C5-C6-O7 121°; C5-C6-C8-O9 -32°; C6-C8-C10-C11 -164°; C8-C10-C11-C12 -96°", "delta_e_kj_per_mol": 6.67}

## C=C(C)/C=C\C(=O)OCc1cccs1

{"conformer": "1", "shape": "C1-C2-C4-C5 -172°; C4-C5-C6-O7 36°; C5-C6-O8-C9 -178°; C6-O8-C9-C10 -84°; O8-C9-C10-C11 -104°", "delta_e_kj_per_mol": 0.00}
{"conformer": "2", "shape": "C1-C2-C4-C5 -172°; C4-C5-C6-O7 39°; C5-C6-O8-C9 179°; C6-O8-C9-C10 -81°; O8-C9-C10-C11 94°", "delta_e_kj_per_mol": 0.48}
{"conformer": "3", "shape": "C1-C2-C4-C5 171°; C4-C5-C6-O7 -33°; C5-C6-O8-C9 178°; C6-O8-C9-C10 -179°; O8-C9-C10-C11 110°", "delta_e_kj_per_mol": 5.15}
{"conformer": "4", "shape": "C1-C2-C4-C5 -170°; C4-C5-C6-O7 30°; C5-C6-O8-C9 -177°; C6-O8-C9-C10 179°; O8-C9-C10-C11 108°", "delta_e_kj_per_mol": 5.16}
{"conformer": "5", "shape": "C1-C2-C4-C5 178°; C4-C5-C6-O7 111°; C5-C6-O8-C9 -176°; C6-O8-C9-C10 84°; O8-C9-C10-C11 -92°", "delta_e_kj_per_mol": 6.46}

## CC1(C)C[C@H](C#N)[C@H](Cl)[C@]1(Cl)C(=O)N/C=N/O

{"conformer": "1", "shape": "C8-C10-C12-O13 -52°; C10-C12-N14-C15 -180°; C12-N14-C15-N16 180°; C15-N16-O17-H30 179°", "delta_e_kj_per_mol": 0.00}
{"conformer": "2", "shape": "C8-C10-C12-O13 -171°; C10-C12-N14-C15 176°; C12-N14-C15-N16 174°; C15-N16-O17-H30 180°", "delta_e_kj_per_mol": 12.85}
{"conformer": "3", "shape": "C8-C10-C12-O13 6°; C10-C12-N14-C15 -178°; C12-N14-C15-N16 178°; C15-N16-O17-H30 180°", "delta_e_kj_per_mol": 19.30}

## CC1(C)C[C@H](C#N)[C@H](Cl)[C@]1(Cl)C(=O)N/C=N\O

{"conformer": "1", "shape": "C8-C10-C12-O13 -51°; C10-C12-N14-C15 -180°; C12-N14-C15-N16 -180°; C15-N16-O17-H30 -179°", "delta_e_kj_per_mol": 0.00}
{"conformer": "2", "shape": "C8-C10-C12-O13 -168°; C10-C12-N14-C15 174°; C12-N14-C15-N16 177°; C15-N16-O17-H30 -180°", "delta_e_kj_per_mol": 12.30}
{"conformer": "3", "shape": "C8-C10-C12-O13 -125°; C10-C12-N14-C15 -177°; C12-N14-C15-N16 -179°; C15-N16-O17-H30 -180°", "delta_e_kj_per_mol": 13.48}
{"conformer": "4", "shape": "C8-C10-C12-O13 4°; C10-C12-N14-C15 -178°; C12-N14-C15-N16 179°; C15-N16-O17-H30 -180°", "delta_e_kj_per_mol": 17.05}